Distorted molecules: calculated forces (eV/Å, ±0.009) and positions (Å); atoms in the order of the SMILES, hydrogens last

# CC(=O)O/C(C)=C\C(=O)O

Energy above the relaxed shape: 1.01 eV

atom Fx Fy Fz x y z
C1 -0.02 -0.03 0.00 0.79 -2.45 -0.95
C2 0.04 -0.12 0.22 0.15 -1.11 -1.01
O3 0.00 0.09 -0.09 0.16 -0.34 -1.93
O4 1.16 -0.59 -0.15 -0.49 -0.83 0.17
C5 1.56 -1.28 -0.20 -0.90 0.46 0.38
C6 -2.07 7.38 1.75 -2.32 0.43 0.25
C7 -0.43 0.13 0.00 -0.03 1.44 0.66
C8 0.07 -0.08 -0.02 1.42 1.25 0.73
O9 -0.02 0.03 0.01 2.04 0.24 0.49
O10 -0.02 -0.03 -0.02 2.03 2.39 1.11
H11 0.01 0.01 -0.01 0.11 -3.18 -0.52
H12 -0.01 0.01 -0.01 1.66 -2.37 -0.30
H13 0.01 -0.02 -0.03 1.10 -2.75 -1.95
H14 0.76 -3.07 -0.77 -2.67 1.65 0.55
H15 -0.64 -1.62 1.06 -2.86 -0.06 0.98
H16 -0.35 -0.83 -1.76 -2.71 0.40 -0.71
H17 -0.02 0.01 0.00 -0.40 2.43 0.86
H18 -0.03 0.00 0.00 2.98 2.20 1.12

# NC[C@H]1C[C@H]1c1ccc([N+](=O)[O-])cc1

Energy above the relaxed shape: 1.39 eV

atom Fx Fy Fz x y z
N1 0.44 0.49 1.23 -0.37 1.16 2.52
C2 -0.06 -2.42 -2.33 -0.54 -0.24 2.45
C3 -0.42 5.04 2.23 0.79 -1.03 2.25
C4 -3.43 -2.41 -3.35 0.85 -2.22 1.55
C5 2.99 -0.86 0.83 1.31 -0.99 0.80
C6 -1.84 -0.96 -0.86 0.64 -0.35 -0.32
C7 2.96 0.14 2.12 -0.55 -0.87 -0.94
C8 -3.72 0.95 -3.64 -1.09 -0.23 -1.96
C9 4.19 0.74 3.95 -0.62 0.96 -2.52
N10 2.58 1.28 -1.45 -1.27 1.73 -3.50
O11 -1.92 0.30 -1.06 -2.24 1.21 -3.97
O12 -1.81 -1.83 0.94 -0.66 2.77 -3.94
C13 -2.36 -0.93 -1.13 0.59 1.50 -1.90
C14 0.22 0.80 -0.47 1.17 0.81 -0.84
H15 0.20 0.29 -0.87 -0.08 1.56 1.66
H16 -0.30 0.48 0.07 -1.23 1.57 2.81
H17 0.81 0.14 1.29 -1.23 -0.55 1.57
H18 -0.48 -0.13 0.70 -0.98 -0.61 3.35
H19 -0.62 -0.64 -0.95 1.52 -0.73 3.05
H20 1.09 0.88 0.84 -0.12 -2.67 1.13
H21 1.87 -1.27 0.55 1.45 -3.02 1.77
H22 -1.63 0.18 0.21 2.45 -0.95 0.72
H23 -0.48 -0.65 0.30 -0.92 -1.81 -0.62
H24 0.92 -0.05 0.64 -2.03 -0.58 -2.45
H25 0.51 0.21 0.12 0.92 2.44 -2.30
H26 0.27 0.22 0.09 2.07 1.20 -0.39

# O=C(O)C/C(=C\O)C1CC1

Energy above the relaxed shape: 6.84 eV

atom Fx Fy Fz x y z
O1 0.54 4.14 3.68 -1.63 -1.91 -1.48
C2 -0.68 -11.68 -6.66 -1.42 -1.32 -0.29
O3 0.16 2.15 1.56 -1.15 -2.42 0.57
C4 -3.64 -0.17 2.14 -1.53 0.05 -0.02
C5 -3.56 0.23 9.00 -0.16 0.62 -0.41
C6 3.69 0.48 -7.50 0.03 0.91 -1.61
O7 4.98 6.61 -0.35 -0.67 0.32 -2.71
C8 -14.41 -1.03 -3.72 0.64 1.11 0.91
C9 20.53 6.14 -2.98 1.85 1.12 0.68
C10 -0.65 -6.89 0.83 1.45 0.15 1.58
H11 -0.20 2.49 -0.36 -1.17 -3.34 0.17
H12 3.08 0.29 1.21 -2.59 0.27 -0.63
H13 1.39 1.50 -1.85 -1.91 -0.06 1.10
H14 -2.82 -1.28 -0.39 1.08 1.46 -1.81
H15 -3.37 -4.56 2.10 -1.20 -0.33 -2.44
H16 -0.69 1.12 0.72 0.10 1.83 1.44
H17 -1.72 -1.76 -0.83 2.53 2.01 1.18
H18 -2.95 -0.21 1.68 2.64 0.96 -0.24
H19 -0.26 1.42 -0.15 1.44 -0.93 1.25
H20 0.58 1.00 1.88 1.47 0.07 2.61

# NC(=O)/C=C\C=C/CO

Energy above the relaxed shape: 10.21 eV

atom Fx Fy Fz x y z
N1 -0.78 -1.22 8.54 -1.91 0.15 -3.49
C2 -34.54 7.42 7.55 -0.74 0.19 -2.47
O3 31.12 -8.82 -8.43 0.17 -0.11 -2.74
C4 21.01 -0.80 1.09 -1.51 0.29 -1.11
C5 -14.84 1.32 2.15 -0.45 0.31 -0.05
C6 8.27 -2.31 -4.22 0.76 -0.10 0.17
C7 -2.78 1.72 0.91 1.57 -0.17 1.27
C8 13.07 -2.72 -0.48 1.03 0.14 2.71
O9 -4.36 -3.28 -2.77 1.57 -1.06 3.48
H10 -0.28 0.48 -1.25 -2.67 0.66 -3.09
H11 2.10 1.66 -7.14 -1.51 0.28 -4.28
H12 -13.12 1.36 0.54 -2.39 0.36 -1.15
H13 2.56 0.11 -2.24 -1.23 0.38 1.01
H14 -0.41 0.47 3.81 1.22 -0.34 -1.01
H15 0.80 -0.60 -0.22 2.62 -0.27 1.21
H16 -8.15 1.37 0.77 0.11 0.25 2.68
H17 -2.42 -0.02 -0.92 1.83 0.83 3.20
H18 2.77 3.86 2.32 0.98 -1.96 2.99

# C#C/C=C/OC[N+](=O)[O-]

Energy above the relaxed shape: 0.16 eV

atom Fx Fy Fz x y z
C1 1.32 3.02 -0.35 1.55 3.20 -0.23
C2 -1.72 -3.98 0.56 1.13 2.11 -0.12
C3 0.06 1.70 0.25 0.54 0.78 0.07
C4 -0.22 -0.85 0.36 0.73 -0.15 -0.85
O5 1.07 0.77 -1.29 0.23 -1.44 -0.77
C6 -1.20 0.29 0.14 -0.42 -1.80 0.34
N7 0.92 -1.03 1.20 -1.86 -1.20 0.36
O8 -0.18 0.07 0.42 -2.42 -1.31 1.43
O9 -0.48 0.68 -1.41 -2.31 -0.76 -0.65
H10 -0.11 -0.15 0.03 1.98 4.17 -0.34
H11 0.35 -0.02 -0.25 -0.13 0.67 0.92
H12 -0.03 -0.27 -0.15 1.33 0.02 -1.72
H13 0.27 0.15 0.42 0.01 -1.47 1.27
H14 -0.05 -0.38 0.09 -0.59 -2.86 0.32

# CCC(=O)COP(=O)(O)O

Energy above the relaxed shape: 6.44 eV

atom Fx Fy Fz x y z
C1 4.29 0.17 -5.89 2.60 0.69 -1.29
C2 -2.76 -0.33 3.02 2.11 -0.02 -0.17
C3 -3.05 2.65 -2.20 0.61 0.37 0.05
O4 4.90 -5.46 5.30 -0.18 1.27 -0.81
C5 2.40 6.52 -1.08 -0.09 -0.56 1.28
O6 -3.71 0.76 0.42 -1.31 -0.02 1.42
P7 -0.83 -6.32 -3.65 -2.54 -0.24 0.38
O8 0.02 5.79 3.01 -2.38 -1.68 -0.39
O9 -1.92 -3.44 1.13 -3.86 -0.22 1.22
O10 4.25 0.18 0.89 -2.93 1.01 -0.55
H11 -0.06 -2.26 -0.37 2.61 1.84 -1.17
H12 -4.05 1.53 -0.10 4.00 0.25 -1.37
H13 1.75 1.35 3.35 2.06 0.32 -2.40
H14 -1.05 -1.30 -1.05 2.67 0.40 0.76
H15 0.55 2.05 0.14 2.06 -1.19 -0.21
H16 -0.47 0.35 -0.52 0.51 -0.56 2.21
H17 -0.35 -5.27 -2.17 0.01 -1.40 0.80
H18 2.30 3.67 -0.37 -4.34 -1.19 1.29
H19 -2.19 -0.67 0.14 -1.97 1.39 -0.77